## Computed bond dissociation enthalpy by substituent (isolated molecules, 298.15 K, from a machine-learned potential, ±0.02 eV)

substituent     molecule               product                         bond dissociation enthalpy (eV)
mercapto        C#CCC(=O)OCS           C#CCC(=O)O[CH]S + [H]           4.219
dimethylamino   C#CCC(=O)OCN(C)C       C#CCC(=O)O[CH]N(C)C + [H]       4.166
methylsulfonyl  C#CCC(=O)OCS(C)(=O)=O  C#CCC(=O)O[CH]S(C)(=O)=O + [H]  4.309
acetamido       C#CCC(=O)OCNC(C)=O     C#CCC(=O)O[CH]NC(C)=O + [H]     4.289
methyl          C#CCC(=O)OCC           C#CCC(=O)O[CH]C + [H]           4.252
formyl          C#CCC(=O)OCC=O         C#CCC(=O)O[CH]C=O + [H]         3.871
phenyl          C#CCC(=O)OCc1ccccc1    C#CCC(=O)O[CH]c1ccccc1 + [H]    3.759
methylthio      C#CCC(=O)OCSC          C#CCC(=O)O[CH]SC + [H]          4.104
methoxy         C#CCC(=O)OCOC          C#CCC(=O)O[CH]OC + [H]          4.248
allyl           C#CCC(=O)OCCC=C        C#CCC(=O)O[CH]CC=C + [H]        4.280
carboxy         C#CCC(=O)OCC(=O)O      C#CCC(=O)O[CH]C(=O)O + [H]      4.034
isopropyl       C#CCC(=O)OCC(C)C       C#CCC(=O)O[CH]C(C)C + [H]       4.285